# Conformers (computed, gas phase, atoms numbered as in the SMILES, hydrogens last, ±0.1 kcal/mol)

## O=C[C@@]1([N+](=O)[O-])C[C@@H](/C(F)=N\O)[C@H](NCc2ncns2)CS1

{"conformer": "1", "shape": "O1-C2-C3-N4 -130°; C2-C3-N4-O5 -156°; C7-C8-C9-F10 38°; C9-N11-O12-H27 -137°; C8-C13-N14-C15 97°; C2 on C3 equatorial; N4 on C3 axial; C9 on C8 equatorial; N14 on C13 equatorial; hydrogen bond O12-H···N17 2.06 Å; hydrogen bond N14-H···O12 2.21 Å", "relative_energy_kcal_per_mol": 0.00}
{"conformer": "2", "shape": "O1-C2-C3-N4 -130°; C2-C3-N4-O5 24°; C7-C8-C9-F10 95°; C9-N11-O12-H27 -172°; C8-C13-N14-C15 -54°; C2 on C3 equatorial; N4 on C3 axial; C9 on C8 equatorial; N14 on C13 equatorial", "relative_energy_kcal_per_mol": 0.47}
{"conformer": "3", "shape": "O1-C2-C3-N4 136°; C2-C3-N4-O5 59°; C7-C8-C9-F10 -116°; C9-N11-O12-H27 174°; C8-C13-N14-C15 158°; C2 on C3 equatorial; N4 on C3 axial; C9 on C8 equatorial; N14 on C13 equatorial", "relative_energy_kcal_per_mol": 1.58}
{"conformer": "4", "shape": "O1-C2-C3-N4 23°; C2-C3-N4-O5 -120°; C7-C8-C9-F10 82°; C9-N11-O12-H27 -179°; C8-C13-N14-C15 138°; C2 on C3 equatorial; N4 on C3 axial; C9 on C8 equatorial; N14 on C13 equatorial", "relative_energy_kcal_per_mol": 2.38}
{"conformer": "5", "shape": "O1-C2-C3-N4 -124°; C2-C3-N4-O5 -68°; C7-C8-C9-F10 52°; C9-N11-O12-H27 177°; C8-C13-N14-C15 73°", "relative_energy_kcal_per_mol": 3.36}

## C[S@@](=O)/C=C/C=N\C(C)(C)C

{"conformer": "1", "shape": "C1-S2-C4-C5 -118°; C4-C5-C6-N7 -177°; C6-N7-C8-C9 62°", "relative_energy_kcal_per_mol": 0.00}
{"conformer": "2", "shape": "C1-S2-C4-C5 118°; C4-C5-C6-N7 178°; C6-N7-C8-C9 -179°", "relative_energy_kcal_per_mol": 2.46}

## C[S@@](=O)/C=C\C=N/C(C)(C)C

{"conformer": "1", "shape": "C1-S2-C4-C5 106°; C4-C5-C6-N7 -170°; C6-N7-C8-C9 59°", "relative_energy_kcal_per_mol": 0.00}
{"conformer": "2", "shape": "C1-S2-C4-C5 101°; C4-C5-C6-N7 -167°; C6-N7-C8-C9 175°", "relative_energy_kcal_per_mol": 0.00}
{"conformer": "3", "shape": "C1-S2-C4-C5 -123°; C4-C5-C6-N7 177°; C6-N7-C8-C9 66°", "relative_energy_kcal_per_mol": 0.99}
{"conformer": "4", "shape": "C1-S2-C4-C5 -122°; C4-C5-C6-N7 173°; C6-N7-C8-C9 -177°", "relative_energy_kcal_per_mol": 1.00}